# Conformers of C#CCCC(=O)C(=O)O (computed, gas phase, atoms numbered as in the SMILES, hydrogens last, ±0.1 kcal/mol)

conformer: shape | ΔE (kcal/mol)
1: C2-C3-C4-C5 180°; C3-C4-C5-O6 0°; C4-C5-C7-O8 0°; C5-C7-O9-H15 0°; hydrogen bond O9-H···O6 2.02 Å | 0.00
2: C2-C3-C4-C5 69°; C3-C4-C5-O6 13°; C4-C5-C7-O8 0°; C5-C7-O9-H15 0°; hydrogen bond O9-H···O6 2.02 Å | 0.31
3: C2-C3-C4-C5 -56°; C3-C4-C5-O6 115°; C4-C5-C7-O8 -5°; C5-C7-O9-H15 1°; hydrogen bond O9-H···O6 2.01 Å | 0.55
4: C2-C3-C4-C5 -178°; C3-C4-C5-O6 105°; C4-C5-C7-O8 -2°; C5-C7-O9-H15 0°; hydrogen bond O9-H···O6 2.02 Å | 1.20
5: C2-C3-C4-C5 180°; C3-C4-C5-O6 0°; C4-C5-C7-O8 0°; C5-C7-O9-H15 180° | 2.45